Computed electron affinities of radicals (isolated molecules, 298.15 K, ±1.9 kJ/mol):

radical,anion,electron affinity (kJ/mol)
O=C1OC(Br)C[C]1O,O=C1OC(Br)C[C-]1O,174
CS(=O)[CH]P(=O)(O)O,CS(=O)[CH-]P(=O)(O)O,285
[O]C1CC(Br)OC1=O,O=C1OC(Br)CC1[O-],291
CS(=O)CP([O])(=O)O,CS(=O)CP(=O)([O-])O,433